Heats of reaction (calculated, isolated molecules, 298.15 K, ±2 to 5 kJ/mol):

{"reaction": "CNc1cc(OC(F)(F)F)nc2c1C(CN)C(C(C)C)(N(C)C)S2 + OO (hydrogen peroxide) = CNc1cc(OC(F)(F)F)nc2c1C(CN)C(C(C)C)(N(C)C)S2=O + O (water)", "type": "oxidation of the sulfur atom with hydrogen peroxide", "heat_of_reaction_kj_per_mol": -163.4}
{"reaction": "C=CC1COO1 + ClCl (chlorine) = C=CC1OOC1Cl + Cl (hydrogen chloride)", "type": "chlorination of a saturated carbon", "heat_of_reaction_kj_per_mol": -134.0}
{"reaction": "NC(=O)COCCl + O (water) = NC(=O)COCO + Cl (hydrogen chloride)", "type": "exchange of chlorine for hydroxyl", "heat_of_reaction_kj_per_mol": 2.7}
{"reaction": "O=CC1=CCCS1(=O)=O + Br (hydrogen bromide) = O=CC1C(Br)CCS1(=O)=O", "type": "addition of hydrogen bromide to the C=C bond", "heat_of_reaction_kj_per_mol": -61.0}
{"reaction": "N#Cc1coc([N+](=O)[O-])n1 + O (water) = NC(=O)c1coc([N+](=O)[O-])n1", "type": "addition of water to the C≡N bond", "heat_of_reaction_kj_per_mol": -108.5}
{"reaction": "CC(C)C1CC(Cl)CCC1C(=O)O + CO (methanol) = COC(=O)C1CCC(Cl)CC1C(C)C + O (water)", "type": "esterification with methanol", "heat_of_reaction_kj_per_mol": -19.3}